Computed positions (pm), a relaxed molecule. Atoms in the order of the SMILES, hydrogens last

Positions:
C1 142.1 97.9 183.4
C2 117.8 27.9 49.9
C3 137.1 126.4 -65.4
C4 138.9 57.7 -199.2
O5 181.0 -53.1 -220.1
O6 89.8 136.2 -297.2
C7 -19.2 -36.1 43.0
C8 -32.7 -170.0 7.0
C9 -158.4 -229.2 -1.3
C10 -272.5 -154.7 25.8
C11 -260.3 -20.8 61.3
C12 -134.6 37.8 69.6
H13 127.5 28.8 266.3
H14 244.0 136.6 188.2
H15 74.0 181.7 197.2
H16 191.7 -51.3 37.7
H17 59.7 203.1 -65.5
H18 233.1 177.6 -55.2
H19 97.7 85.3 -378.9
H20 55.8 -227.8 -15.9
H21 -167.0 -333.2 -29.6
H22 -370.3 -200.5 19.3
H23 -348.5 38.0 82.4
H24 -126.7 142.2 97.3

Bonds of each atom but hydrogen, with their lengths:
C1: C2 152.7, H13 108.9, H14 109.1, H15 108.9
C2: C1 152.7, C3 152.9, C7 151.4, H16 109.0
C3: C2 152.9, C4 150.4, H17 109.0, H18 109.3
C4: C3 150.4, O5 120.4, O6 134.8
O5: C4 120.4
O6: C4 134.8, H19 96.6
C7: C2 151.4, C8 139.3, C12 139.6
C8: C7 139.3, C9 139.2, H20 108.2
C9: C8 139.2, C10 138.9, H21 108.1
C10: C9 138.9, C11 139.1, H22 108.2
C11: C10 139.1, C12 138.9, H23 108.1
C12: C7 139.6, C11 138.9, H24 108.3

Double bond: C4=O5
Aromatic bonds: C7:C8, C7:C12, C8:C9, C9:C10, C10:C11, C11:C12

SMILES: C[C@H](CC(=O)O)c1ccccc1